One bond to hydrogen stretched or pressed, calculated positions (Å) and forces (kcal/mol/Å, ±0.2). Atoms in the order of the SMILES, hydrogens last

molecule                   bond    relaxed length (Å)  length (Å)  force on H, away from its neighbour (kcal/mol/Å)  energy above the relaxed shape (kcal/mol)
C#C[C@H](C=C)OC#N          C5–H12  1.081               1.188       -65.2                                             3.9
C=C[C@H](N)OC/C=C/NC(C)=O  N4–H18  1.011               1.315       -123.9                                            25.7
C#CC[C@H](C=C)OC#N         C1–H10  1.061               1.379       -127.1                                            27.0
O=C/C=C\C=C/OC(F)(F)F      C2–H12  1.103               1.212       -54.9                                             3.3

C#C[C@H](C=C)OC#N:

atom  x (Å)   y (Å)   z (Å)   Fx (kcal/mol/Å)  Fy (kcal/mol/Å)  Fz (kcal/mol/Å)
C1    -1.797  0.961   -1.109  0.4              -0.3             0.4
C2    -0.970  0.509   -0.360  -1.2             0.9              -1.2
C3    0.004   -0.050  0.565   0.3              -0.3             -0.2
C4    1.428   0.016   0.109   2.7              -0.4             0.2
C5    1.828   0.625   -1.002  59.1             1.6              -14.3
O6    -0.269  -1.482  0.777   0.3              -0.1             -0.1
C7    -1.372  -1.714  1.411   -1.0             -0.1             0.6
N8    -2.351  -1.950  1.988   0.8              0.2              -0.6
H9    -2.533  1.357   -1.766  0.3              -0.1             0.2
H10   -0.101  0.428   1.541   0.0              0.2              0.4
H11   2.132   -0.463  0.775   -0.2             0.1              0.0
H12   2.980   0.661   -1.289  -63.3            -2.0             15.7
H13   1.124   1.104   -1.666  1.7              0.4              -1.1

C=C[C@H](N)OC/C=C/NC(C)=O:

atom  x (Å)   y (Å)   z (Å)   Fx (kcal/mol/Å)  Fy (kcal/mol/Å)  Fz (kcal/mol/Å)
C1    -0.756  1.509   -3.525  -0.2             -0.6             -0.6
C2    -0.358  2.601   -2.878  2.7              2.3              -1.6
C3    0.494   2.580   -1.636  3.9              -3.8             9.4
N4    1.790   3.095   -1.962  62.6             10.5             87.6
O5    0.598   1.277   -1.075  -1.8             -0.3             0.0
C6    -0.532  0.926   -0.284  0.4              -0.1             -0.2
C7    -0.400  -0.498  0.125   0.2              0.3              0.1
C8    -0.279  -0.861  1.402   0.0              -0.6             0.1
N9    -0.149  -2.181  1.828   0.0              1.4              -0.4
C10   -0.041  -2.522  3.152   -0.1             -1.1             0.2
C11   0.064   -4.002  3.420   -0.1             0.5              0.4
O12   -0.056  -1.694  4.039   0.1              0.3              0.3
H13   -1.339  1.580   -4.433  0.1              0.0              0.7
H14   -0.500  0.525   -3.159  0.1              -0.1             -0.1
H15   -0.607  3.587   -3.251  -0.1             -0.3             0.2
H16   0.050   3.242   -0.882  -0.1             -0.2             -0.3
H17   2.213   2.519   -2.678  6.0              -4.2             4.9
H18   2.567   3.059   -0.902  -73.2            -3.3             -100.1
H19   -1.447  1.077   -0.865  -0.4             0.0              -0.1
H20   -0.583  1.569   0.601   0.0              0.1              0.1
H21   -0.388  -1.240  -0.666  0.0              -0.2             0.0
H22   -0.275  -0.150  2.215   0.0              -0.1             0.0
H23   -0.120  -2.910  1.138   0.0              -0.4             -0.3
H24   -0.922  -4.378  3.689   0.1              0.0              0.0
H25   0.428   -4.561  2.561   0.1              -0.2             0.0
H26   0.727   -4.155  4.267   -0.1             0.0              -0.3

C#CC[C@H](C=C)OC#N:

atom  x (Å)   y (Å)   z (Å)   Fx (kcal/mol/Å)  Fy (kcal/mol/Å)  Fz (kcal/mol/Å)
C1    -0.181  1.427   -2.800  36.2             96.2             -80.5
C2    -0.516  0.534   -2.065  -0.8             -2.2             1.7
C3    -0.917  -0.529  -1.149  -0.2             -0.7             -0.2
C4    -0.458  -0.234  0.269   0.1              0.1              -0.1
C5    1.019   -0.249  0.448   -0.2             -0.2             0.3
C6    1.672   0.713   1.095   -0.2             0.5              -0.2
O7    -1.064  -1.325  1.059   0.0              -0.1             0.4
C8    -0.917  -1.186  2.333   -0.1             -0.2             -0.2
N9    -0.807  -1.080  3.484   0.0              0.2              0.1
H10   0.200   2.442   -3.653  -35.1            -93.6            78.5
H11   -2.001  -0.637  -1.153  0.2              0.1              0.0
H12   -0.490  -1.481  -1.467  -0.2             0.2              0.1
H13   -0.885  0.701   0.630   0.0              0.1              0.1
H14   1.543   -1.105  0.041   0.1              0.0              -0.2
H15   1.148   1.564   1.509   -0.1             -0.2             0.0
H16   2.743   0.678   1.221   0.3              -0.1             0.1

O=C/C=C\C=C/OC(F)(F)F:

atom  x (Å)   y (Å)   z (Å)   Fx (kcal/mol/Å)  Fy (kcal/mol/Å)  Fz (kcal/mol/Å)
O1    3.016   -0.763  1.451   1.3              -5.7             -7.4
C2    3.000   -1.431  0.437   39.3             -24.6            -3.5
C3    1.911   -1.469  -0.552  2.2              -2.5             -1.7
C4    0.759   -0.769  -0.499  0.8              0.7              1.6
C5    0.374   0.157   0.543   -0.7             0.2              0.3
C6    -0.788  0.816   0.535   0.2              -0.4             -0.7
O7    -1.687  0.634   -0.499  0.1              -0.1             0.0
C8    -2.832  1.344   -0.415  0.4              -0.4             0.5
F9    -3.520  1.051   0.688   -0.1             0.0              -0.2
F10   -3.566  1.052   -1.467  -0.1             0.1              0.1
F11   -2.604  2.656   -0.397  -0.1             0.3              -0.1
H12   3.943   -2.145  0.174   -43.2            32.0             11.1
H13   2.075   -2.131  -1.393  0.1              0.2              0.4
H14   0.051   -0.905  -1.305  -0.2             -0.2             -0.5
H15   1.043   0.329   1.371   0.1              0.1              -0.1
H16   -1.091  1.509   1.304   0.0              0.2              0.3